**Conformers (calculated, gas phase, atoms numbered as in the SMILES, hydrogens last, machine-learned potential, ±0.4 kJ/mol)**

**CN(c1nc(OCCl)c(P(C)C)n1C)[C@H](O)Cl**

| conformer | shape | ΔE (kJ/mol) |
| --- | --- | --- |
| 1 | C1-N2-C3-N4 77°; N4-C5-O6-C7 -35°; C5-O6-C7-Cl8 -74°; C5-C9-P10-C11 -50°; C1-N2-C15-O16 -66°; hydrogen bond O16-H···N4 1.99 Å | 0.00 |
| 2 | C1-N2-C3-N4 -118°; N4-C5-O6-C7 -13°; C5-O6-C7-Cl8 -74°; C5-C9-P10-C11 -51°; C1-N2-C15-O16 -178°; hydrogen bond O16-H···N4 2.02 Å | 3.27 |
| 3 | C1-N2-C3-N4 -44°; N4-C5-O6-C7 -36°; C5-O6-C7-Cl8 -75°; C5-C9-P10-C11 -52°; C1-N2-C15-O16 -177° | 10.44 |
| 4 | C1-N2-C3-N4 -55°; N4-C5-O6-C7 -28°; C5-O6-C7-Cl8 -75°; C5-C9-P10-C11 -51°; C1-N2-C15-O16 -61° | 15.18 |

**CN(c1nc([N+](=O)[O-])no1)C1(C(C)(C)C)CCCCCC1**

| conformer | shape | ΔE (kJ/mol) |
| --- | --- | --- |
| 1 | C1-N2-C3-N4 -175°; N4-C5-N6-O7 6°; C1-N2-C11-C12 85°; N2-C11-C12-C13 73° | 0.00 |
| 2 | C1-N2-C3-N4 -4°; N4-C5-N6-O7 169°; C1-N2-C11-C12 -89°; N2-C11-C12-C13 49° | 0.09 |
| 3 | C1-N2-C3-N4 178°; N4-C5-N6-O7 -3°; C1-N2-C11-C12 -90°; N2-C11-C12-C13 -50° | 0.13 |
| 4 | C1-N2-C3-N4 -3°; N4-C5-N6-O7 -3°; C1-N2-C11-C12 -85°; N2-C11-C12-C13 169° | 2.91 |

**CN(c1nc2c(o1)CCC2)[C@H]1CCC[C@H]2OCCCC[C@@H]2C1**

| conformer | shape | ΔE (kJ/mol) |
| --- | --- | --- |
| 1 | C1-N2-C3-N4 10°; C1-N2-C11-C12 -58° | 0.00 |
| 2 | C1-N2-C3-N4 -9°; C1-N2-C11-C12 -52° | 0.99 |
| 3 | C1-N2-C3-N4 161°; C1-N2-C11-C12 -55° | 1.10 |
| 4 | C1-N2-C3-N4 -157°; C1-N2-C11-C12 87° | 2.58 |
| 5 | C1-N2-C3-N4 10°; C1-N2-C11-C12 91° | 4.44 |

**CN(c1nc2c(o1)CCC2)[C@H]1CCC[C@@H]2OCCCC[C@H]2C1**

| conformer | shape | ΔE (kJ/mol) |
| --- | --- | --- |
| 1 | C1-N2-C3-N4 161°; C1-N2-C11-C12 -67° | 0.00 |
| 2 | C1-N2-C3-N4 10°; C1-N2-C11-C12 82° | 3.35 |
| 3 | C1-N2-C3-N4 -159°; C1-N2-C11-C12 -60° | 3.94 |
| 4 | C1-N2-C3-N4 -8°; C1-N2-C11-C12 -59° | 5.63 |
| 5 | C1-N2-C3-N4 11°; C1-N2-C11-C12 -56° | 6.56 |

**CN(c1nc2c(o1)CCC2)[C@H]1CCC[C@@H]2OCCCC[C@@H]2C1**

| conformer | shape | ΔE (kJ/mol) |
| --- | --- | --- |
| 1 | C1-N2-C3-N4 -9°; C1-N2-C11-C12 -76° | 0.00 |
| 2 | C1-N2-C3-N4 163°; C1-N2-C11-C12 -75° | 1.04 |
| 3 | C1-N2-C3-N4 9°; C1-N2-C11-C12 -71° | 1.38 |
| 4 | C1-N2-C3-N4 7°; C1-N2-C11-C12 -73° | 1.43 |
| 5 | C1-N2-C3-N4 -158°; C1-N2-C11-C12 -71° | 1.66 |

**CN(c1nc2n[nH]nc2c2cccnc12)C1CCCCC1**

| conformer | shape | ΔE (kJ/mol) |
| --- | --- | --- |
| 1 | C1-N2-C3-N4 148°; C1-N2-C16-C17 53°; N2 on C16 equatorial | 0.00 |
| 2 | C1-N2-C3-N4 -144°; C1-N2-C16-C17 86°; N2 on C16 equatorial | 8.49 |
| 3 | C1-N2-C3-N4 -14°; C1-N2-C16-C17 131°; N2 on C16 equatorial | 13.59 |
| 4 | C1-N2-C3-N4 -11°; C1-N2-C16-C17 -78° | 24.90 |